## Calculated reaction enthalpies from bond strengths (gas phase, 298.15 K, bond dissociation enthalpies in kcal/mol, from a machine-learned potential, ±0.4 kcal/mol)

CCCO[SiH3] + hydrogen fluoride, F → CCF + CO[SiH3]: ΔH 13.6 kcal/mol
  broken: C-C in CCCO[SiH3] 87.2, F-H in hydrogen fluoride, F 136.3
  formed: C-F in CCF 113.1, C-H in CO[SiH3] 96.8

CCO[SiH2]C(C)(C)C + hydrogen fluoride, F → CC(C)(C)F + CCO[SiH3]: ΔH 10.1 kcal/mol
  broken: C-Si in CCO[SiH2]C(C)(C)C 83.3, F-H in hydrogen fluoride, F 136.3
  formed: C-F in CC(C)(C)F 116.8, Si-H in CCO[SiH3] 92.7

CCO[SiH2]CCl + methane, C → ethane, CC + CO[SiH2]CCl: ΔH 6.0 kcal/mol
  broken: C-C in CCO[SiH2]CCl 88.1, C-H in methane, C 104.7
  formed: C-C in ethane, CC 90.0, C-H in CO[SiH2]CCl 96.8